Bridge cut from potassium bromide, K16Br16, calculated:

Root-mean-square spreads of the atoms along three axes (Å): as cut 7.8 × 3.6 × 1.3, relaxed 4.8 × 3.1 × 1.9

Energy released: 7.6 eV, ±2%

As cut (Å):
K (-9.61, 0.00, 3.19); Br (-9.60, -0.00, 6.40); K (-9.59, 0.02, 9.58); K (-9.60, 3.22, -0.01); Br (-9.61, 3.18, 3.19); K (-9.62, 3.18, 6.38); Br (-9.61, 3.22, 9.55); Br (-6.44, -0.02, 9.62); K (-6.43, 3.21, 9.64); K (-3.22, -0.01, 9.59); Br (-3.21, 3.22, 9.57); K (-0.01, -0.01, 0.04); Br (0.03, -0.03, 3.17); K (0.00, -0.02, 6.39); Br (0.00, 0.01, 9.63); K (0.01, 3.18, 9.62); Br (3.19, -0.02, 0.01); K (3.19, -0.05, 3.20); Br (3.21, -0.01, 6.39); K (3.19, -0.03, 9.59); Br (3.17, 3.22, 9.56); Br (6.40, 0.02, 9.61); K (6.41, 3.22, 9.61); Br (9.62, -0.00, 0.02); K (9.60, -0.01, 3.16); Br (9.57, -0.01, 6.40); K (9.59, -0.04, 9.58); Br (9.59, 3.15, 9.59); K (12.82, -0.02, 0.07); Br (12.82, -0.01, 3.24); K (12.79, 0.02, 6.37); Br (12.80, 0.03, 9.62)

Relaxed (Å):
K -2.10 -0.61 5.28
Br -4.60 -0.41 7.17
K -6.72 0.40 9.35
K -0.16 3.30 5.89
Br -2.48 2.24 4.02
K -4.57 2.73 6.34
Br -6.78 3.36 8.47
Br -4.54 0.88 11.54
K -4.60 3.84 10.60
K -2.42 0.18 9.36
Br -2.21 3.33 8.61
K -0.53 -2.71 0.19
Br -0.26 -2.02 3.18
K 2.08 -1.19 5.14
Br 0.22 0.28 7.50
K 0.78 2.73 9.74
Br -0.65 0.01 -0.89
K -0.21 1.25 1.89
Br 2.00 1.77 4.11
K 3.44 1.90 6.95
Br 2.02 4.73 7.70
Br 3.75 2.02 10.29
K 4.85 4.71 9.05
Br 7.35 2.20 1.63
K 6.77 1.15 4.48
Br 4.92 -0.91 6.40
K 6.25 0.30 9.22
Br 6.49 2.85 7.22
K 9.10 -0.14 1.24
Br 8.55 -1.53 3.88
K 7.60 -2.71 6.57
Br 8.12 -2.09 9.47


Cactus cut from silver chloride, Ag21Cl21:

Root-mean-square spreads of the atoms along three axes (Å): as cut 4.6 × 3.2 × 1.4, relaxed 3.2 × 2.8 × 2.0

Energy released: 9.6 eV, ±2%

As cut (Å):
Cl -5.39 0.04 8.09
Ag -5.41 -0.02 10.80
Cl -5.41 0.04 13.47
Ag -5.38 2.70 8.11
Cl -5.42 2.73 10.81
Ag -5.38 2.71 13.50
Cl -2.70 0.02 0.01
Ag -2.69 -0.02 2.67
Cl -2.72 -0.02 5.41
Ag -2.71 -0.01 8.12
Cl -2.70 0.01 10.79
Ag -2.71 0.01 13.50
Cl -2.70 0.00 16.17
Ag -2.71 2.70 -0.00
Cl -2.71 2.71 2.66
Ag -2.68 2.71 5.43
Cl -2.69 2.69 8.07
Ag -2.69 2.70 10.81
Cl -2.66 2.72 13.54
Ag -0.02 0.00 -0.01
Cl -0.01 -0.05 2.68
Ag 0.02 -0.04 5.40
Cl 0.01 0.03 8.07
Ag -0.02 -0.00 10.82
Cl 0.03 -0.00 13.52
Ag -0.01 -0.03 16.24
Cl 0.04 2.70 0.00
Ag 0.00 2.71 2.71
Cl 0.00 2.70 5.38
Ag -0.03 2.70 8.11
Cl 0.04 2.69 10.81
Ag -0.00 2.73 13.50
Cl 0.00 2.70 16.20
Cl 2.72 -0.01 5.37
Ag 2.68 -0.00 8.11
Ag 2.71 2.66 5.39
Ag 5.39 -0.02 5.40
Cl 5.38 0.01 8.11
Ag 5.40 -0.01 10.82
Cl 5.37 2.72 5.40
Ag 5.39 2.72 8.07
Cl 5.44 2.71 10.80

Relaxed (Å):
Cl (-6.53, 2.54, 8.25); Ag (-5.67, 1.85, 10.44); Cl (-5.06, 0.31, 12.20); Ag (-4.21, 4.07, 8.60); Cl (-4.52, 4.34, 11.02); Ag (-3.24, 1.73, 12.65); Cl (-1.77, -2.78, 3.72); Ag (-1.18, -1.35, 6.21); Cl (-3.60, -0.61, 6.20); Ag (-4.83, 1.01, 7.52); Cl (-2.69, 1.39, 9.26); Ag (-2.48, -0.51, 10.75); Cl (-1.99, -2.47, 12.00); Ag (-2.67, -0.55, 3.47); Cl (-2.77, 1.80, 3.04); Ag (-2.68, 1.87, 5.69); Cl (-3.07, 4.21, 6.45); Ag (-2.08, 3.89, 10.68); Cl (-1.30, 3.05, 13.07); Ag (0.07, -1.35, 3.24); Cl (1.13, -2.34, 6.31); Ag (2.17, -0.30, 5.26); Cl (-0.10, 1.18, 6.25); Ag (-0.08, 2.06, 8.73); Cl (0.63, -0.00, 9.95); Ag (0.04, -1.42, 12.57); Cl (1.55, 0.39, 2.72); Ag (-0.28, 2.04, 3.49); Cl (0.58, 4.31, 4.36); Ag (-0.45, 4.31, 6.64); Cl (-0.20, 4.54, 9.16); Ag (0.58, 1.52, 12.98); Cl (2.05, -0.42, 13.36); Cl (4.14, 1.18, 5.41); Ag (2.17, -1.09, 8.16); Ag (2.40, 2.85, 5.03); Ag (3.72, 1.66, 8.02); Cl (4.28, -0.35, 9.29); Ag (3.00, 0.84, 11.12); Cl (2.97, 3.96, 7.57); Ag (2.39, 3.59, 9.87); Cl (2.65, 3.11, 12.19)


Octopus cut from germanium, Ge37H38, heated, 1.5 ps at each temperature:

temperature (K)	bonds left from before heating	pieces	outcome
300	100%	1	holds its shape
700	100%	1	holds its shape
1100	100%	1	holds its shape
1600	100%	1	holds its shape
2200	82%	4	breaks up

Pieces at the end of 2200 K: Ge37H35 and 3 H